Computed isomers (isolated molecules, 298.15 K)

C12H8N2O2 (±0.03 eV)

isomer,relative enthalpy (eV)
c1ccc2cc(Oc3ncno3)ccc2c1,0.686
O=Cc1ccc(C(=O)c2cncnc2)cc1,0.000

C17H34N4O2S (±0.015 eV)

isomer,relative enthalpy (eV)
NS(=O)(=O)[C@@H]1CNC[C@H]2CCCCCC[C@@]21CN[C@@H]1CCCCN1,0.223
NS(=O)(=O)[C@@H]1CNC[C@@H]2CCCCCC[C@@]21CN[C@H]1CCCCN1,0.113
NS(=O)(=O)[C@@H]1CNC[C@@H]2CCCCCC[C@@]21CN[C@@H]1CCCCN1,0.109
NS(=O)(=O)[C@@H]1CNC[C@H]2CCCCCC[C@]21CN[C@H]1CCCCN1,0.000